Computed electron affinities of radicals (gas phase, 298.15 K, ±1.9 kJ/mol)

radical            anion               electron affinity (kJ/mol)
[C]#CCNCOC         [C-]#CCNCOC         298.2
C#CC[N]COC         C#CC[N-]COC         147.9
[C]#CCNCOC(C)=O    [C-]#CCNCOC(C)=O    319.0
C#CCNCOC([CH2])=O  C#CCNCOC([CH2-])=O  193.5